# Conformers of C=CC/C(CC)=N/C (computed, isolated molecules, atoms numbered as in the SMILES, hydrogens last, from a machine-learned potential, ±0.1 kcal/mol)

{"conformer": "1", "shape": "C1-C2-C3-C4 116°; C2-C3-C4-C5 -76°; C3-C4-C5-C6 -87°", "energy_above_the_lowest_kcal_per_mol": 0.00}
{"conformer": "2", "shape": "C1-C2-C3-C4 -116°; C2-C3-C4-C5 62°; C3-C4-C5-C6 -104°", "energy_above_the_lowest_kcal_per_mol": 0.00}
{"conformer": "3", "shape": "C1-C2-C3-C4 -13°; C2-C3-C4-C5 -76°; C3-C4-C5-C6 -90°", "energy_above_the_lowest_kcal_per_mol": 0.72}
{"conformer": "4", "shape": "C1-C2-C3-C4 -112°; C2-C3-C4-C5 -72°; C3-C4-C5-C6 -92°", "energy_above_the_lowest_kcal_per_mol": 0.98}
{"conformer": "5", "shape": "C1-C2-C3-C4 -124°; C2-C3-C4-C5 102°; C3-C4-C5-C6 -77°", "energy_above_the_lowest_kcal_per_mol": 1.26}